Computed geometry (gas phase, Å, at the energy minimum)

47
C15H24ClN4OPS
N -1.473 -2.371 5.172
C 0.235 4.945 -2.898
C 0.976 0.344 -0.962
H -2.353 1.133 3.875
C -1.350 1.186 3.462
C 0.924 -1.771 0.844
C -0.522 -2.250 1.034
H -1.254 2.031 2.789
C -0.766 -3.634 0.429
H 1.620 -2.533 1.200
H -0.329 -3.678 -0.569
P 1.552 3.690 -2.623
C 2.256 3.568 -4.310
H 0.020 2.043 -3.509
C -0.184 -4.740 1.298
H 2.811 4.475 -4.544
H -0.351 5.051 -1.989
H 1.516 0.843 -0.152
H -1.840 -3.800 0.330
H -0.681 -5.447 3.256
N -1.423 -1.193 4.561
O -1.075 0.037 2.652
S 1.374 -1.415 -0.872
C -0.863 -2.279 2.497
H -1.441 2.541 -1.723
H -0.113 2.831 -0.600
H 1.481 3.415 -5.060
C -1.126 -1.155 3.264
H -1.177 -1.529 0.543
H 2.510 1.137 -2.289
H -0.634 1.259 4.277
N -1.246 -3.488 4.539
C 1.443 0.908 -2.310
N -0.763 -4.668 2.626
C -0.497 0.735 -0.893
H 2.954 2.732 -4.339
H -1.070 0.100 -1.574
H 0.908 -4.655 1.341
Cl -0.933 4.610 -4.222
H 1.104 -0.870 1.431
H 0.698 5.902 -3.126
C -0.948 -3.463 3.217
H -0.916 0.641 0.108
C -0.467 2.175 -1.401
C 0.550 2.152 -2.562
H 1.284 0.167 -3.095
H -0.420 -5.714 0.874
SMILES: COc1nnnc2c1[C@@H](CS[C@@H]1CC[C@@H]([P@@](C)CCl)C1)CCN2

45
C15H24N4O2
H -2.303 -1.108 -0.562
C -0.431 -0.023 -0.331
N 0.333 -2.966 3.136
C 1.825 2.561 0.131
H -2.230 -0.103 0.872
N -1.109 0.145 -2.656
N -0.770 -3.713 3.148
H -3.168 0.180 -2.924
C 0.178 -1.457 -0.338
C -2.698 0.947 -0.959
C 1.587 2.542 -1.371
H -0.517 1.703 0.930
C 0.180 2.117 -1.786
H -0.794 0.304 -3.605
H 1.267 -1.356 -0.392
H -1.861 -3.272 0.132
C 0.101 0.804 0.845
H 0.856 0.129 -2.051
H 2.311 1.871 -1.844
H 1.921 1.300 1.853
H 1.784 3.538 -1.771
N -1.529 -3.813 2.089
H -2.447 1.787 -2.937
H -0.096 0.234 1.754
H 1.182 3.319 0.587
H 1.998 -1.220 4.101
C 1.575 1.225 0.820
O -0.279 -2.203 -1.450
H -0.559 2.682 -1.216
O 1.774 -1.550 2.060
H 2.189 0.449 0.360
C -0.143 -2.256 0.901
H -2.388 1.929 -0.600
C -0.072 0.603 -1.715
C -1.216 -3.113 0.982
C -2.409 0.806 -2.455
C 2.562 -1.600 3.253
H -0.699 -1.576 -2.072
H 2.874 -2.619 3.465
H -3.771 0.880 -0.787
C 0.646 -2.268 2.055
C -1.967 -0.140 -0.187
H 3.420 -0.969 3.046
H 0.038 2.398 -2.834
H 2.854 2.873 0.319
SMILES: COc1nnncc1[C@@H](O)[C@@]12CCCCC[C@@H]1NCCC2

45
C15H24N4O2
H -0.505 -1.029 -3.135
H -4.956 1.606 -0.688
O 0.411 2.156 1.218
C -0.323 1.159 0.538
H -4.217 0.932 -2.170
H 1.254 -1.851 1.364
C -0.490 -1.128 -0.444
C -1.626 0.973 2.694
H 3.858 0.892 1.998
H 2.363 -0.754 3.205
C 0.129 -2.132 -1.420
C 0.458 -0.176 0.321
C -1.598 0.962 1.319
H 3.676 -0.669 1.181
H 3.416 1.236 -0.283
C 1.564 0.577 -1.906
C 0.405 -1.540 -2.805
C -4.329 0.819 -1.097
N -3.962 0.644 1.480
C 1.991 -0.120 2.400
H -1.075 -1.669 0.304
H 2.249 -0.911 -0.552
C 3.147 0.248 1.482
H 1.030 -2.596 -1.009
H 1.332 2.064 0.903
H 0.572 -2.355 -3.513
H 1.593 0.788 2.851
H -0.610 1.520 -0.455
H -0.589 -2.943 -1.550
O -2.998 0.913 -0.576
H -1.209 -0.537 -1.014
N -3.881 0.593 2.806
H 0.644 1.155 -2.005
C 0.890 -0.853 1.634
N -2.742 0.778 3.421
H 0.022 -1.012 2.277
C 1.756 0.070 -0.477
C -2.870 0.832 0.753
H 1.603 -0.166 -3.924
H 2.515 -1.127 -2.780
N 2.639 0.954 0.302
H 2.380 1.263 -2.148
H -4.767 -0.145 -0.853
H -0.726 1.153 3.264
C 1.580 -0.573 -2.911
SMILES: COc1nnncc1[C@@H](O)[C@@]12CCCCC[C@H]1NCCC2

45
C15H24N4O2
C -1.314 2.768 0.031
H -0.212 1.740 1.597
H -1.108 -0.851 1.556
O 1.464 -0.203 -1.624
H 3.733 -2.004 2.214
O 2.890 -1.098 0.543
H -1.616 -3.898 -0.224
C -2.252 2.394 -1.103
N 3.965 1.826 2.165
C -2.656 -0.623 -0.852
C -0.393 0.355 -0.065
H -1.794 3.479 0.704
C 0.979 0.750 -0.692
H -2.145 -2.351 -2.006
C -0.276 -0.878 0.848
H -1.825 1.146 1.312
C -0.928 1.511 0.804
H -0.839 -0.509 -1.969
H 0.227 -2.249 -0.772
N -1.585 1.396 -1.928
H 1.662 3.206 0.367
H -3.449 -0.269 -1.516
H -2.471 3.263 -1.723
H -2.978 -0.375 0.163
C 2.043 1.097 0.324
C -1.683 -2.840 0.035
H -2.110 1.230 -2.776
H -3.546 -2.576 -0.980
H 4.864 -1.651 0.897
C -1.362 0.118 -1.246
H 0.618 -0.759 1.461
N 3.864 0.555 1.783
H 0.796 1.644 -1.287
H -3.205 2.038 -0.684
C 2.255 2.388 0.752
C -2.545 -2.139 -1.009
C -0.277 -2.267 0.196
H 1.899 -0.904 -1.131
C 3.856 -1.979 1.135
H -2.186 -2.790 1.006
N 3.185 2.743 1.657
H -0.439 3.262 -0.394
H 3.650 -2.949 0.698
C 2.947 0.195 0.901
H 0.297 -2.944 0.832
SMILES: COc1nnncc1[C@@H](O)[C@]12CCCCC[C@H]1NCCC2